Geometry (calculated, gas phase, Å, at the energy minimum)

**C=CC(=C)CO/C=C/C(F)F, C8H10F2O**

21
C=CC(=C)CO/C=C/C(F)F
C -1.385 -1.681 -1.803
H -1.230 -0.030 -3.899
H 0.767 0.911 -1.017
F 2.404 0.588 3.653
H -0.123 1.228 -3.119
C -1.410 -2.472 -0.725
H -0.882 1.110 2.185
O -0.721 0.404 0.321
H -1.936 -1.975 -2.689
C -0.137 0.844 1.446
H -0.894 -2.213 0.188
C 1.169 0.970 1.701
H 1.949 0.719 0.999
C 1.598 1.487 3.017
F 2.349 2.617 2.871
H 0.767 1.720 3.681
C -0.669 0.299 -3.036
H -1.965 -3.399 -0.735
C -0.650 -0.421 -1.907
H 0.833 -0.750 -0.390
C 0.165 0.043 -0.740

Rotational constants (GHz): 2.504, 0.405, 0.370

**C=CC(=C)CO/C=C\CC, C9H14O**

24
C=CC(=C)CO/C=C\CC
H -1.082 1.690 -2.195
C -1.118 0.783 -1.606
C 0.502 0.498 2.007
H 0.636 0.100 -3.604
C 0.402 -0.713 -2.916
H 1.159 -0.715 -2.132
C 1.267 -1.649 1.007
C 0.858 1.676 2.539
H 2.544 -0.137 1.687
H -1.567 0.940 2.304
H 0.473 -1.651 -3.466
C -0.989 -0.531 -2.311
C 1.516 -0.454 1.555
C -1.247 0.930 -0.288
C -0.953 0.134 1.890
H 0.118 2.389 2.874
H -1.301 1.904 0.185
H -1.738 -0.591 -3.103
H -1.198 -1.338 -1.611
H 0.260 -1.996 0.830
O -1.354 -0.141 0.552
H 2.080 -2.295 0.709
H 1.899 1.946 2.652
H -1.165 -0.781 2.441

Rotational constants (GHz): 1.904, 0.845, 0.709

**C=CC(=C)CO/C=C/N(C)C, C9H15NO**

26
C=CC(=C)CO/C=C/N(C)C
C -0.137 1.053 -0.834
C -3.549 0.098 -0.610
C 2.984 -1.789 1.587
H -2.008 2.971 -1.337
H 0.823 -0.015 1.383
H -3.423 -0.498 -1.524
H -0.123 1.802 -1.610
C -1.264 0.638 -0.237
H -1.243 -0.118 0.534
C -2.634 2.109 -1.563
H 0.680 -1.246 0.123
C 1.248 -0.361 0.433
H 1.021 -2.242 2.258
H -2.319 1.691 -2.530
O 1.134 0.647 -0.541
H -4.541 0.546 -0.619
N -2.549 1.145 -0.491
C 3.677 -0.120 -0.042
C 2.689 -0.728 0.626
H 3.473 0.666 -0.752
H 4.705 -0.411 0.125
H -3.480 -0.569 0.248
H 2.387 -3.224 3.008
H -3.665 2.445 -1.652
C 2.080 -2.451 2.319
H 4.033 -2.039 1.695

Rotational constants (GHz): 2.364, 0.438, 0.375

**C=CC(=C)CO/C=C/SC, C8H12OS**

22
C=CC(=C)CO/C=C/SC
H -0.854 1.567 -2.778
C 0.973 0.655 -3.234
H -2.413 0.868 -1.135
C 0.159 -1.595 1.208
H 1.693 -0.129 -3.047
H 0.373 -1.969 -1.972
H 1.329 -0.910 -0.932
H -0.101 -2.322 1.965
H 0.928 0.345 0.802
C -0.168 0.761 -2.543
C 0.319 -1.281 -1.128
C -1.770 0.045 -0.855
C 0.697 -0.414 1.537
O -0.116 -2.063 -0.031
H 0.156 2.092 2.860
H 1.213 1.361 -4.015
H -2.100 -0.614 -0.067
C -0.598 -0.138 -1.474
H -1.042 0.942 3.505
C -0.008 1.274 3.558
H 0.213 1.618 4.566
S 1.117 -0.094 3.208

Rotational constants (GHz): 1.896, 0.531, 0.497

**C=CC(=C)CO/C=C/[Si](C)(C)C, C10H18OSi**

30
C=CC(=C)CO/C=C/[Si](C)(C)C
C 0.258 -0.620 -0.390
C -1.265 3.124 2.966
C -0.839 2.241 3.877
H -1.266 0.796 1.420
Si 0.863 -2.073 -1.371
C 2.681 -2.341 -1.027
H 3.269 -1.474 -1.330
H 2.856 -2.508 0.037
C -1.692 3.882 0.693
H 1.168 -0.889 -3.538
C -0.683 1.631 1.018
H -0.896 2.466 4.932
O -0.720 1.601 -0.394
H 0.049 -3.800 0.210
H -2.084 4.806 1.096
H 3.058 -3.212 -1.566
H 0.273 -4.482 -1.399
C 0.608 -1.760 -3.195
H -1.146 -3.491 -1.048
H -1.679 3.753 -0.377
C -0.078 -3.604 -0.856
H -0.425 1.281 3.603
C -1.238 2.931 1.517
H -1.670 4.072 3.300
H 0.954 -2.621 -3.770
H -0.445 -1.604 -3.436
H -0.330 0.568 -2.052
C -0.246 0.474 -0.977
H 0.316 -0.654 0.693
H 0.349 1.508 1.363

Rotational constants (GHz): 1.595, 0.294, 0.269

**C=CC(=C)CO/C=C/c1ccc(Cl)cc1, C13H13ClO**

28
C=CC(=C)CO/C=C/c1ccc(Cl)cc1
C -2.229 0.035 3.861
C -1.307 2.013 2.138
C -0.322 1.011 -0.516
Cl -3.277 1.815 5.603
H -1.393 -1.350 2.465
H 0.033 -0.741 0.597
H -2.143 3.407 3.546
H 1.031 1.151 -3.877
C 2.376 -1.943 -3.268
H -0.922 2.795 1.499
C -1.555 -0.305 2.695
O 0.298 0.715 -1.679
H 3.069 -3.821 -2.611
C 1.572 0.229 -4.019
H 2.069 0.064 -4.965
C 0.970 -0.527 -1.727
C 2.505 -2.931 -2.374
C -1.091 0.670 1.808
H 0.255 -1.339 -1.561
C -0.397 0.251 0.585
H -2.586 -0.727 4.538
C 1.638 -0.699 -3.057
C -2.443 1.374 4.150
H 1.714 -0.571 -0.924
H 2.846 -2.046 -4.239
C -1.984 2.368 3.296
H 2.059 -2.883 -1.391
H -0.788 1.984 -0.576

Rotational constants (GHz): 1.994, 0.152, 0.142